Relaxed molecules, calculated positions (Å). Atoms in no particular order

Positions:
C1 0.149 1.061 -1.830
H2 -0.668 -2.188 1.931
H3 1.481 1.088 -4.166
N4 -0.048 0.792 2.656
H5 1.510 2.040 3.178
H6 0.590 -0.407 -4.430
C7 -0.250 1.033 -0.501
F8 -3.279 -2.232 2.068
H9 1.347 1.858 1.416
C10 1.326 -1.002 -1.527
C11 -1.157 -1.244 2.176
C12 0.914 -1.043 -0.201
H13 1.221 -1.870 0.427
H14 1.948 -1.796 -1.919
C15 0.945 0.047 -2.364
C16 0.131 -0.020 0.329
F17 -2.449 -1.534 0.209
H18 -0.871 1.825 -0.106
F19 -3.167 -0.118 1.662
H20 2.285 -0.470 -3.962
C21 -0.313 -0.065 1.752
H22 -0.160 1.883 -2.463
C23 0.803 1.931 2.359
C24 -2.516 -1.277 1.521
H25 0.188 2.830 2.344
C26 1.352 0.067 -3.810
H27 -1.311 -1.185 3.250

Bonds of each atom but hydrogen, with their lengths:
C1: C7 1.388, C15 1.395, H22 1.083
N4: C21 1.274, C23 1.452
C7: C1 1.388, C16 1.394, H18 1.081
F8: C24 1.339
C10: C12 1.389, H14 1.082, C15 1.395
C11: H2 1.091, C21 1.511, C24 1.509, H27 1.087
C12: C10 1.389, H13 1.083, C16 1.393
C15: C1 1.395, C10 1.395, C26 1.502
C16: C7 1.394, C12 1.393, C21 1.491
F17: C24 1.339
F19: C24 1.337
C21: N4 1.274, C11 1.511, C16 1.491
C23: N4 1.452, H5 1.087, H9 1.091, H25 1.089
C24: F8 1.339, C11 1.509, F17 1.339, F19 1.337
C26: H3 1.089, H6 1.091, C15 1.502, H20 1.087

Double bond: N4=C21
Aromatic bonds: C1:C7, C1:C15, C7:C16, C10:C12, C10:C15, C12:C16

SMILES: C/N=C(/CC(F)(F)F)c1ccc(C)cc1

Atoms in the order of the SMILES: C23, N4, C21, C11, C24, F19, F8, F17, C16, C7, C1, C15, C26, C10, C12

---

Positions:
H1 3.687 -1.125 -3.650
C2 0.187 1.334 1.216
C3 -0.512 1.576 2.389
H4 0.981 2.008 0.920
C5 0.923 -1.398 -1.266
C6 -0.059 -0.581 -2.017
C7 0.656 0.015 -0.842
H8 -1.391 -1.482 0.189
Si9 2.511 -0.241 -3.526
H10 1.419 0.765 -1.026
C11 1.105 -1.197 -2.749
C12 -1.143 -0.627 0.802
H13 2.887 0.939 -2.725
H14 -1.115 -0.742 -2.148
O15 -1.957 1.917 4.655
C16 -1.524 0.700 2.746
H17 -0.288 2.420 3.022
N18 -2.272 0.945 3.983
H19 0.767 -2.305 -0.710
H20 2.110 0.210 -4.874
C21 -0.116 0.237 0.409
H22 -2.649 -1.057 2.286
C23 -1.854 -0.401 1.971
H24 0.815 -2.076 -3.324
O25 -3.168 0.164 4.268

Bonds of each atom but hydrogen, with their lengths:
C2: C3 1.387, H4 1.083, C21 1.395
C3: C2 1.387, C16 1.385, H17 1.079
C5: C6 1.482, C7 1.499, C11 1.508, H19 1.075
C6: C5 1.482, C7 1.499, C11 1.507, H14 1.076
C7: C5 1.499, C6 1.499, H10 1.086, C21 1.487
Si9: H1 1.476, C11 1.869, H13 1.475, H20 1.477
C11: C5 1.508, C6 1.507, Si9 1.869, H24 1.090
C12: H8 1.081, C21 1.398, C23 1.387
O15: N18 1.223
C16: C3 1.385, N18 1.466, C23 1.386
N18: O15 1.223, C16 1.466, O25 1.222
C21: C2 1.395, C7 1.487, C12 1.398
C23: C12 1.387, C16 1.386, H22 1.078
O25: N18 1.222

Double bond: N18=O25
Aromatic bonds: C2:C3, C2:C21, C3:C16, C12:C21, C12:C23, C16:C23

SMILES: O=[N+]([O-])c1ccc([C@@H]2[C@H]3[C@@H]([SiH3])[C@@H]23)cc1

Atoms in the order of the SMILES: O25, N18, O15, C16, C23, C12, C21, C7, C6, C11, Si9, C5, C2, C3

---

Positions:
C1 0.827 2.668 -0.639
H2 -2.045 -1.009 0.377
H3 -0.229 4.660 -0.866
H4 1.075 1.171 1.706
N5 -2.007 -3.427 -1.643
H6 1.337 0.759 -1.351
H7 -1.951 -2.480 1.342
C8 1.495 1.378 -0.469
C9 0.996 0.653 0.758
H10 0.576 -2.620 0.760
C11 -1.807 -2.777 -0.709
C12 -1.531 -1.963 0.478
H13 2.570 1.547 -0.377
C14 0.264 3.727 -0.755
C15 -0.049 -1.741 0.666
C16 0.481 -0.548 0.720

Bonds of each atom but hydrogen, with their lengths:
C1: C8 1.463, C14 1.205
N5: C11 1.155
C8: C1 1.463, H6 1.089, C9 1.510, H13 1.092
C9: H4 1.083, C8 1.510, C16 1.307
C11: N5 1.155, C12 1.466
C12: H2 1.088, H7 1.091, C11 1.466, C15 1.510
C14: C1 1.205, H3 1.061
C15: H10 1.083, C12 1.510, C16 1.307
C16: C9 1.307, C15 1.307

Double bonds: C9=C16, C15=C16
Triple bonds: C1#C14, N5#C11

SMILES: C#CCC=C=CCC#N

Atoms in the order of the SMILES: C14, C1, C8, C9, C16, C15, C12, C11, N5

---

Positions:
H1 1.460 -0.459 -1.265
C2 0.042 -0.634 1.642
F3 -3.404 -3.188 2.363
C4 -1.161 -0.522 -0.438
C5 2.967 1.680 -2.425
C6 -3.480 -1.855 2.229
C7 1.720 2.238 -1.874
C8 -2.304 -1.004 0.184
C9 -1.099 -1.116 2.271
H10 0.063 2.090 -0.629
H11 -1.188 -0.293 -1.496
H12 -1.081 -1.345 3.327
H13 0.956 -0.490 2.197
C14 0.956 1.591 -0.986
C15 1.233 0.207 -0.425
H16 3.102 0.356 -0.088
C17 -2.270 -1.297 1.543
O18 2.324 0.230 0.470
H19 -3.214 -1.148 -0.378
F20 -3.629 -1.355 3.461
O21 3.376 2.353 -3.511
H22 1.439 3.216 -2.233
O23 3.586 0.738 -1.980
H24 4.197 1.936 -3.801
F25 -4.606 -1.597 1.555
C26 0.017 -0.333 0.284

Bonds of each atom but hydrogen, with their lengths:
C2: C9 1.389, H13 1.079, C26 1.391
F3: C6 1.342
C4: C8 1.388, H11 1.083, C26 1.395
C5: C7 1.473, O21 1.341, O23 1.212
C6: F3 1.342, C17 1.499, F20 1.338, F25 1.337
C7: C5 1.473, C14 1.338, H22 1.079
C8: C4 1.388, C17 1.391, H19 1.079
C9: C2 1.389, H12 1.081, C17 1.391
C14: C7 1.338, H10 1.083, C15 1.519
C15: H1 1.096, C14 1.519, O18 1.411, C26 1.508
C17: C6 1.499, C8 1.391, C9 1.391
O18: C15 1.411, H16 0.966
F20: C6 1.338
O21: C5 1.341, H24 0.965
O23: C5 1.212
F25: C6 1.337
C26: C2 1.391, C4 1.395, C15 1.508

Double bonds: C5=O23, C7=C14
Aromatic bonds: C2:C9, C2:C26, C4:C8, C4:C26, C8:C17, C9:C17

SMILES: O=C(O)/C=C\[C@@H](O)c1ccc(C(F)(F)F)cc1

Atoms in the order of the SMILES: O23, C5, O21, C7, C14, C15, O18, C26, C4, C8, C17, C6, F20, F3, F25, C9, C2

---

Positions:
C1 -1.881 -2.867 2.142
C2 -1.079 1.228 -0.061
O3 -3.122 -2.377 2.029
H4 3.338 -0.227 -1.478
O5 1.580 0.734 -1.209
H6 -3.022 -1.434 1.805
H7 3.444 1.543 -1.616
C8 -0.582 -0.001 0.542
H9 -1.003 2.883 -1.302
C10 -0.468 2.000 -0.969
H11 -0.405 -1.623 2.979
H12 0.709 1.833 -2.716
C13 2.837 0.663 -1.848
N14 -1.305 -0.609 1.402
H15 0.397 -0.370 0.245
H16 1.444 2.776 -1.426
C17 0.863 1.865 -1.628
C18 -0.777 -1.832 1.973
H19 0.034 -2.281 1.397
O20 -1.660 -4.020 2.383
H21 -2.062 1.527 0.284
H22 2.722 0.588 -2.933

Bonds of each atom but hydrogen, with their lengths:
C1: O3 1.339, C18 1.523, O20 1.198
C2: C8 1.456, C10 1.339, H21 1.084
O3: C1 1.339, H6 0.974
O5: C13 1.412, C17 1.403
C8: C2 1.456, N14 1.277, H15 1.088
C10: C2 1.339, H9 1.085, C17 1.491
C13: H4 1.086, O5 1.412, H7 1.094, H22 1.094
N14: C8 1.277, C18 1.449
C17: O5 1.403, C10 1.491, H12 1.099, H16 1.099
C18: C1 1.523, H11 1.093, N14 1.449, H19 1.091
O20: C1 1.198

Double bonds: C1=O20, C2=C10, C8=N14

SMILES: COC/C=C\C=N\CC(=O)O

Atoms in the order of the SMILES: C13, O5, C17, C10, C2, C8, N14, C18, C1, O20, O3

---

Positions:
H1 3.807 1.466 0.785
C2 -1.882 -0.246 1.076
C3 -0.580 0.295 1.458
H4 4.852 0.284 -3.474
C5 1.762 0.937 1.157
O6 2.893 0.609 -0.877
H7 -2.721 0.139 3.012
C8 -2.911 -0.254 2.022
C9 2.880 1.049 0.430
O10 5.052 1.241 -1.099
C11 -2.156 -0.760 -0.198
H12 -4.961 -0.753 2.458
C13 -4.173 -0.752 1.720
H14 3.183 0.897 -3.494
H15 3.491 -0.748 -2.958
C16 -3.409 -1.259 -0.516
H17 -3.616 -1.650 -1.500
H18 0.497 0.024 -0.341
C19 0.517 0.379 0.682
Cl20 -5.979 -1.867 0.052
C21 3.894 0.262 -2.969
C22 -4.412 -1.250 0.449
H23 -1.386 -0.769 -0.957
C24 4.059 0.762 -1.569
H25 1.808 1.298 2.176
H26 -0.512 0.665 2.477

Bonds of each atom but hydrogen, with their lengths:
C2: C3 1.461, C8 1.398, C11 1.401
C3: C2 1.461, C19 1.346, H26 1.086
C5: C9 1.338, C19 1.445, H25 1.082
O6: C9 1.379, C24 1.364
C8: C2 1.398, H7 1.082, C13 1.390
C9: H1 1.077, C5 1.338, O6 1.379
O10: C24 1.198
C11: C2 1.401, C16 1.386, H23 1.081
C13: C8 1.390, H12 1.080, C22 1.386
C16: C11 1.386, H17 1.079, C22 1.392
C19: C3 1.346, C5 1.445, H18 1.083
Cl20: C22 1.730
C21: H4 1.083, H14 1.088, H15 1.087, C24 1.496
C22: C13 1.386, C16 1.392, Cl20 1.730
C24: O6 1.364, O10 1.198, C21 1.496

Double bonds: C3=C19, C5=C9, O10=C24
Aromatic bonds: C2:C8, C2:C11, C8:C13, C11:C16, C13:C22, C16:C22

SMILES: CC(=O)O/C=C\C=C\c1ccc(Cl)cc1

Atoms in the order of the SMILES: C21, C24, O10, O6, C9, C5, C19, C3, C2, C8, C13, C22, Cl20, C16, C11

---

Positions:
C1 -2.368 -1.166 0.263
C2 -0.043 0.106 1.037
H3 2.440 -0.320 -1.142
H4 -2.910 -0.407 0.824
H5 1.936 2.074 -0.965
H6 1.916 1.895 0.812
H7 -2.930 -2.096 0.264
H8 -2.171 -0.845 -0.756
C9 -0.065 0.355 -1.446
C10 0.773 0.409 -0.224
C11 1.323 1.831 -0.098
S12 -0.838 -1.533 1.124
H13 0.658 0.124 1.871
N14 -0.670 0.330 -2.431
O15 -0.061 -2.452 0.247
N16 1.927 -0.471 -0.282
H17 -0.812 0.860 1.199
F18 0.290 2.742 -0.026
H19 1.604 -1.434 -0.273

Bonds of each atom but hydrogen, with their lengths:
C1: H4 1.088, H7 1.087, H8 1.086, S12 1.794
C2: C10 1.532, S12 1.824, H13 1.090, H17 1.089
C9: C10 1.483, N14 1.156
C10: C2 1.532, C9 1.483, C11 1.530, N16 1.452
C11: H5 1.089, H6 1.088, C10 1.530, F18 1.379
S12: C1 1.794, C2 1.824, O15 1.489
N14: C9 1.156
O15: S12 1.489
N16: H3 1.013, C10 1.452, H19 1.016
F18: C11 1.379

Double bond: S12=O15
Triple bond: C9#N14

SMILES: C[S@@](=O)C[C@@](N)(C#N)CF

Atoms in the order of the SMILES: C1, S12, O15, C2, C10, N16, C9, N14, C11, F18

---

Positions:
O1 -1.738 -0.694 -1.252
H2 -0.069 -1.560 2.281
C3 1.451 -1.453 -0.738
H4 1.899 -0.177 2.876
C5 0.669 -1.321 1.528
H6 -0.663 3.664 -1.357
H7 -1.337 -2.775 0.720
H8 0.107 1.310 -0.985
H9 1.333 -1.809 -1.754
C10 2.546 -0.664 -0.417
C11 -2.066 -0.045 -0.089
C12 0.499 -1.788 0.227
H13 -0.816 3.893 0.384
O14 -1.914 -2.689 -2.202
C15 -0.441 1.844 -0.207
C16 -0.685 -2.642 -0.141
C17 -0.277 3.345 -0.388
C18 -1.518 -2.069 -1.265
H19 -2.474 1.916 0.541
O20 -2.425 -0.620 0.901
H21 -0.369 -3.625 -0.487
Cl22 4.050 0.784 1.295
C23 1.766 -0.536 1.867
H24 3.280 -0.402 -1.164
H25 -0.014 1.534 0.748
H26 0.772 3.632 -0.334
C27 2.692 -0.210 0.888
H28 -2.343 1.724 -1.218
C29 -1.914 1.435 -0.258

Bonds of each atom but hydrogen, with their lengths:
O1: C11 1.372, C18 1.393
C3: H9 1.083, C10 1.387, C12 1.396
C5: H2 1.081, C12 1.393, C23 1.391
C10: C3 1.387, H24 1.080, C27 1.389
C11: O1 1.372, O20 1.200, C29 1.497
C12: C3 1.396, C5 1.393, C16 1.506
O14: C18 1.191
C15: H8 1.091, C17 1.521, H25 1.091, C29 1.530
C16: H7 1.088, C12 1.506, C18 1.512, H21 1.089
C17: H6 1.091, H13 1.089, C15 1.521, H26 1.089
C18: O1 1.393, O14 1.191, C16 1.512
O20: C11 1.200
Cl22: C27 1.731
C23: H4 1.079, C5 1.391, C27 1.386
C27: C10 1.389, Cl22 1.731, C23 1.386
C29: C11 1.497, C15 1.530, H19 1.088, H28 1.090

Double bonds: C11=O20, O14=C18
Aromatic bonds: C3:C10, C3:C12, C5:C12, C5:C23, C10:C27, C23:C27

SMILES: CCCC(=O)OC(=O)Cc1ccc(Cl)cc1

Atoms in the order of the SMILES: C17, C15, C29, C11, O20, O1, C18, O14, C16, C12, C5, C23, C27, Cl22, C10, C3